## Calculated bonds broken and formed (gas phase, 298.15 K, bond dissociation enthalpies in kcal/mol, ±0.5 kcal/mol)

C=CC(C=O)COC + hydrogen, [H][H] -> COCCC=O + ethylene, C=C
Broken: C-C in C=CC(C=O)COC 90.6, H-H in hydrogen, [H][H] 104.1
Formed: C-H in COCCC=O 91.8, C-H in ethylene, C=C 110.5
ΔH = 194.7 - 202.3 = -7.6 kcal/mol

C=CN1CC(NC(C)=O)CC1=O + hydrogen bromide, Br -> C=CN1CC(Br)CC1=O + acetamide, CC(N)=O
Broken: C-N in C=CN1CC(NC(C)=O)CC1=O 94.4, Br-H in hydrogen bromide, Br 87.2
Formed: C-Br in C=CN1CC(Br)CC1=O 67.5, N-H in acetamide, CC(N)=O 111.6
ΔH = 181.6 - 179.1 = 2.5 kcal/mol

CC(C)c1ccc2cc(C(N)=O)oc2c1 + methane, C -> acetamide, CC(N)=O + CC(C)c1ccc2ccoc2c1
Broken: C-C in CC(C)c1ccc2cc(C(N)=O)oc2c1 109.7, C-H in methane, C 104.7
Formed: C-C in acetamide, CC(N)=O 87.7, C-H in CC(C)c1ccc2ccoc2c1 119.4
ΔH = 214.4 - 207.1 = 7.3 kcal/mol

C#CC1CCC1CCO + chloromethane, CCl -> methane, C + C#CC1CCC1CC(O)Cl
Broken: H-C in C#CC1CCC1CCO 96.5, C-Cl in chloromethane, CCl 83.6
Formed: H-C in methane, C 104.7, C-Cl in C#CC1CCC1CC(O)Cl 85.8
ΔH = 180.1 - 190.5 = -10.4 kcal/mol